**Computed proton affinities (isolated molecules, 298.15 K, ±3 kJ/mol)**

CC(C)(C)CC(C)(C)c1c(F)ncnc1CSC1CCCC1:

ion formed	atom	proton affinity (kJ/mol)
CC(C)(C)CC(C)(C)c1c(F)nc[nH+]c1CSC1CCCC1	N	945.7
CC(C)(C)CC(C)(C)c1c(CSC2CCCC2)nc[nH+]c1F	N	902.5

CC(C)(C)CC(C)(C)c1nc[nH]c1C(Nc1nnco1)[Si](C)(C)C:

ion formed	atom	proton affinity (kJ/mol)
CC(C)(C)CC(C)(C)c1[nH+]c[nH]c1C(Nc1nnco1)[Si](C)(C)C	N	1013.4
CC(C)(C)CC(C)(C)c1nc[nH]c1C(Nc1[nH+]nco1)[Si](C)(C)C	N	945.9
CC(C)(C)CC(C)(C)c1nc[nH]c1C(Nc1n[nH+]co1)[Si](C)(C)C	N	893.2
CC(C)(C)CC(C)(C)c1nc[nH]c1C([NH2+]c1nnco1)[Si](C)(C)C	N	853.7

CC(C)(C)CC(C)(CC=Nc1nn[nH]n1)c1ccccc1:

ion formed	atom	proton affinity (kJ/mol)
CC(C)(C)CC(C)(CC=[NH+]c1nn[nH]n1)c1ccccc1	N	923.2
CC(C)(C)CC(C)(CC=Nc1n[nH]n[nH+]1)c1ccccc1	N	910.1
CC(C)(C)CC(C)(CC=Nc1nn[nH][nH+]1)c1ccccc1	N	863.0
CC(C)(C)CC(C)(CC=Nc1n[nH][nH+]n1)c1ccccc1	N	810.1

CC(C)(C)CC(C1CCCN1)C(C)(C)C:

ion formed	atom	proton affinity (kJ/mol)
CC(C)(C)CC(C1CCC[NH2+]1)C(C)(C)C	N	989.8